Computed bond lengths and angles of C[Si](C)(C)/C=N\CS (gas phase, atoms numbered as in the SMILES, hydrogens last)

bond,length (Å)
C1-Si2,1.869
Si2-C3,1.865
Si2-C4,1.867
Si2-C5,1.906
C5=N6,1.281
N6-C7,1.448
C7-S8,1.812

angle,value (degrees)
C1-Si2-C3,109.8
C1-Si2-C4,110.8
C1-Si2-C5,110.2
C3-Si2-C4,109.7
C3-Si2-C5,104.4
C4-Si2-C5,111.7
Si2-C5-N6,131.7
C5-N6-C7,118.1
N6-C7-S8,111.0